## Calculated effects of one substituent (isolated molecules, 298.15 K, ±0.5 kcal/mol)

### Bond dissociation enthalpy

| substituent | molecule | product | bond dissociation enthalpy (kcal/mol) |
| --- | --- | --- | --- |
| bromo | NC(CCl)CBr | [NH2] + ClC[CH]CBr | 85.0 |
| amino | NCC(N)CCl | NC[CH]CCl + [NH2] | 86.5 |
| chloro | NC(CCl)CCl | [NH2] + ClC[CH]CCl | 86.5 |
| methoxycarbonyl | COC(=O)CC(N)CCl | COC(=O)C[CH]CCl + [NH2] | 87.1 |
| acetamido | CC(=O)NCC(N)CCl | CC(=O)NC[CH]CCl + [NH2] | 87.2 |

| substituent | molecule | product | bond dissociation enthalpy (kcal/mol) |
| --- | --- | --- | --- |
| tert-butyl | CC(C)(C)c1ccc(C(=O)O)cc1 | CC(C)(C)c1[c]cc(C(=O)O)cc1 + [H] | 111.7 |
| benzyl | O=C(O)c1ccc(Cc2ccccc2)cc1 | O=C(O)c1c[c]c(Cc2ccccc2)cc1 + [H] | 112.9 |
| azido | [N-]=[N+]=Nc1ccc(C(=O)O)cc1 | [N-]=[N+]=Nc1[c]cc(C(=O)O)cc1 + [H] | 114.0 |
| trifluoromethyl | O=C(O)c1ccc(C(F)(F)F)cc1 | O=C(O)c1c[c]c(C(F)(F)F)cc1 + [H] | 114.5 |
| fluoro | O=C(O)c1ccc(F)cc1 | O=C(O)c1c[c]c(F)cc1 + [H] | 115.6 |

### Deprotonation enthalpy

| substituent | molecule | product | deprotonation enthalpy (kcal/mol) |
| --- | --- | --- | --- |
| methylsulfonyl | CS(=O)(=O)C(N)CC=O | CS(=O)(=O)C(N)[CH-]C=O | 342.7 |
| cyanomethyl | N#CCC(N)CC=O | N#CCC(N)[CH-]C=O | 349.1 |
| hydroxy | NC(O)CC=O | NC(O)[CH-]C=O | 352.3 |
| allyl | C=CCC(N)CC=O | C=CCC(N)[CH-]C=O | 358.9 |
| H | NCCC=O | NC[CH-]C=O | 360.9 |